Geometry (calculated, isolated molecules, Å, at the energy minimum):

**CCO[C@@H]1CS[C@@]2(C(C)C)CNC[C@H](Br)[C@@H]12, C12H22BrNOS**

Rotational constants (GHz): 0.408, 0.333, 0.233

38
C12H22BrNOS
H 0.36 0.91 -1.00
C -3.11 -0.69 -1.76
H 1.73 -3.09 -0.55
C 2.22 1.68 2.60
H -0.17 -1.42 1.99
H -1.88 1.87 -0.26
H 2.24 0.88 3.33
C 0.92 -1.16 -1.02
H 0.12 -2.78 0.09
H 1.20 -0.78 2.86
H -1.54 -1.11 0.21
H -3.26 -1.63 -1.21
H 1.10 3.02 0.40
O -1.75 -0.30 -1.66
S -0.75 1.29 1.80
C 0.22 0.03 -0.37
H -2.80 -1.63 -3.67
C 1.10 -2.34 -0.08
H -3.29 0.07 -3.76
H -4.48 -1.18 -3.34
C -1.29 -0.19 -0.34
C 1.98 2.40 0.24
H -3.76 0.06 -1.31
C -3.44 -0.87 -3.22
H 2.86 3.01 0.44
H -2.87 0.83 0.80
N 1.65 -1.98 1.21
C 1.96 1.20 1.17
H 2.79 0.54 0.89
Br 2.68 -0.65 -1.74
C 0.82 -0.98 1.86
H 2.02 2.11 -0.81
H 2.60 -1.65 1.11
H 1.47 2.41 2.90
C 0.67 0.35 1.07
H 0.37 -1.44 -1.91
C -1.87 1.01 0.41
H 3.19 2.18 2.64

**CCO[C@@H]1CSC[C@@H](NC(=O)C[P@@](C)c2ccc3[nH]cnc3c2)C1, C17H24N3O2PS**

Rotational constants (GHz): 0.298, 0.158, 0.121

48
C17H24N3O2PS
H -2.31 -1.52 1.50
H 3.84 0.25 -3.38
O -0.15 -1.13 3.24
C -2.57 0.31 -0.85
C 3.51 0.64 -2.43
C 1.73 2.90 1.02
N -0.35 0.07 1.34
H -0.40 2.08 2.97
C 2.69 0.14 4.00
H 1.37 3.86 -0.87
H 0.22 -1.86 0.91
C -2.81 -1.17 -0.57
H 3.43 -0.03 1.52
H 2.49 2.37 -3.14
H 1.03 -0.48 -0.94
C -3.49 -1.69 -2.79
H -0.19 0.96 0.89
S -0.95 0.62 -1.62
C 3.00 0.82 1.03
C -0.14 -0.05 2.67
C 2.28 1.79 1.71
H -0.22 1.11 4.44
N 3.73 0.10 -1.27
O -2.62 -1.98 -1.72
H -1.82 -2.78 0.38
C -3.35 -2.78 -3.82
P 1.93 1.73 3.50
H 3.77 0.24 3.97
H -0.15 -1.65 -1.55
H -3.61 -3.75 -3.39
H 2.37 -0.71 3.40
H -3.85 -1.28 -0.24
C 3.12 0.95 -0.36
H -4.52 -1.64 -2.42
C 2.52 2.03 -1.03
H -2.32 -2.83 -4.17
C 1.82 3.03 -0.36
H -2.65 0.86 0.09
H 1.21 3.66 1.58
H -3.24 -0.72 -3.23
H 2.40 -0.06 5.03
C -0.01 -0.78 -0.92
H -4.00 -2.59 -4.67
N 2.79 1.81 -2.36
C 0.13 1.23 3.42
H -3.31 0.71 -1.54
C -1.88 -1.70 0.52
C -0.46 -1.11 0.50

**CCO[C@@H]1CSC[C@@H](NC(=O)C[P@](C)c2ccc3[nH]cnc3c2)C1, C17H24N3O2PS**

Rotational constants (GHz): 0.235, 0.200, 0.168

48
C17H24N3O2PS
H -0.75 0.51 2.36
H -2.94 -1.39 -1.03
N 3.24 1.21 -2.49
H 0.84 -1.71 0.21
H -1.41 -2.95 -2.34
H 3.06 1.90 -3.20
H -0.00 1.72 3.43
C -3.61 2.99 -0.10
H 4.60 -0.07 -3.54
C -0.18 -2.12 1.94
H 0.09 -3.53 -1.61
C -1.13 -2.30 -0.31
H -3.86 3.49 0.83
C 1.82 1.97 -0.53
H -3.14 1.12 0.86
H 0.86 -2.29 3.76
C 2.00 0.39 1.34
H 0.76 2.16 1.30
C -0.11 0.66 3.23
O -1.27 -2.35 2.46
N 4.13 -0.62 -1.55
C 3.29 0.01 -0.65
H -1.68 -3.15 0.09
C 4.07 0.12 -2.62
H 3.40 -1.25 1.08
H -0.62 0.46 -0.33
H -1.74 2.18 0.62
C -2.09 -1.11 -0.40
C 1.05 -1.88 2.77
H 1.39 2.86 -0.97
H 1.92 -2.39 2.36
C 2.94 -0.37 0.65
C -1.45 0.14 -0.97
N -0.02 -2.07 0.60
C -2.68 1.83 0.16
S 0.36 -1.34 -2.44
H -3.15 3.71 -0.77
H -1.75 -0.35 -3.04
O -2.40 1.20 -1.07
H -0.48 0.85 -2.75
H -4.53 2.63 -0.56
C 2.72 1.16 -1.22
H -2.47 -0.93 0.61
C -0.59 -2.68 -1.68
P 1.55 -0.11 3.05
C -0.93 -0.08 -2.38
C 1.47 1.56 0.75
H -0.59 0.20 4.10